**Reaction thermochemistry (calculated, isolated molecules, 298.15 K, ±0.04 eV)**

reaction,ΔH (eV),Gibbs energy of reaction (eV)
CC(=O)CC(=O)C=CC(O)S(C)(=O)=O + methanol (CO) ⇌ COC(C)(O)CC(=O)C=CC(O)S(C)(=O)=O,-0.324,0.258
CC(C)(C)C1CCCOC(S(C)(=O)=O)CC1 + chlorine (ClCl) ⇌ CC(C)(CCl)C1CCCOC(S(C)(=O)=O)CC1 + hydrogen chloride (Cl),-1.121,-1.080
CS(=O)(=O)c1cccc(NCC(N)=O)c1 + water (O) ⇌ CS(=O)(=O)c1cccc(NCC(=O)O)c1 + ammonia (N),0.081,0.070
CSc1cc2ccc(-c3ccccc3)cc2o1 + nitric acid (O[N+](=O)[O-]) ⇌ CSc1cc2ccc(-c3ccccc3[N+](=O)[O-])cc2o1 + water (O),-1.126,-1.058
2-methoxycarbonylfuran (COC(=O)c1ccco1) + nitric acid (O[N+](=O)[O-]) ⇌ COC(=O)c1cc([N+](=O)[O-])co1 + water (O),-1.112,-1.062
CC(=O)c1ccc(N[N+](=O)[O-])cc1 + nitric acid (O[N+](=O)[O-]) ⇌ CC(=O)c1ccc(N[N+](=O)[O-])c([N+](=O)[O-])c1 + water (O),-1.175,-1.098
CN(C)c1cc(S(C)(=O)=O)on1 + chlorine (ClCl) ⇌ CN(CCl)c1cc(S(C)(=O)=O)on1 + hydrogen chloride (Cl),-1.377,-1.339